**Calculated bond lengths and angles (gas phase, atoms numbered as in the SMILES, hydrogens last)**

C=C[C@@H](OC/C=C/Cl)S(C)(=O)=O:

bond     length (Å)
C1=C2    1.331
C2-C3    1.495
C3-O4    1.397
O4-C5    1.425
C5-C6    1.498
C6=C7    1.328
C7-Cl8   1.726
C3-S9    1.820
S9-C10   1.764
S9=O11   1.436
S9=O12   1.434
C1-H13   1.080
C1-H14   1.080
C2-H15   1.082
C3-H16   1.097
C5-H17   1.090
C5-H18   1.091
C6-H19   1.083
C7-H20   1.079
C10-H21  1.086
C10-H22  1.085
C10-H23  1.087

angle       value (degrees)
C1-C2-C3    123.3
C2-C3-O4    111.7
C2-C3-S9    110.0
O4-C3-S9    109.5
C3-O4-C5    114.4
O4-C5-C6    113.0
C5-C6-C7    123.7
C6-C7-Cl8   122.3
C3-S9-C10   103.5
C3-S9-O11   107.4
C3-S9-O12   107.3
C10-S9-O11  108.1
C10-S9-O12  109.3
O11-S9-O12  120.0

C=C[C@@H](OC/C=C/Cl)[S@@](C)=O:

bond     length (Å)
C1=C2    1.331
C2-C3    1.486
C3-O4    1.399
O4-C5    1.430
C5-C6    1.494
C6=C7    1.329
C7-Cl8   1.721
C3-S9    1.858
S9-C10   1.792
S9=O11   1.484
C1-H12   1.080
C1-H13   1.080
C2-H14   1.083
C3-H15   1.095
C5-H16   1.088
C5-H17   1.093
C6-H18   1.082
C7-H19   1.081
C10-H20  1.089
C10-H21  1.087
C10-H22  1.087

angle       value (degrees)
C1-C2-C3    123.9
C2-C3-O4    112.4
C2-C3-S9    111.2
O4-C3-S9    108.4
C3-O4-C5    113.6
O4-C5-C6    111.5
C5-C6-C7    121.5
C6-C7-Cl8   123.1
C3-S9-C10   97.1
C3-S9-O11   106.3
C10-S9-O11  107.8